## Computed isomers (isolated molecules, 298.15 K, ±0.2 kcal/mol)

### C6H11NO3

isomer: relative enthalpy (kcal/mol)
- NC(=O)C[C@H](CO)[C@@H]1CO1: 0.4
- NC(=O)C[C@H](CO)[C@H]1CO1: 0.0

### C9H14N2O2S

- OC[C@H]1CCC[C@@H]1COc1ncns1: 0.4
- OC[C@H]1CCC[C@H]1COc1ncns1: 0.0

### C6H10O2S

- C=C[C@H](O/C=C/O)SC: 4.2
- C=C[C@H](O/C=C\O)SC: 0.0